Calculated reaction thermochemistry (gas phase, 298.15 K, ±0.6 kcal/mol)

| reaction | type | heat of reaction (kcal/mol) |
| --- | --- | --- |
| CC(=O)NCN=C=S + chlorine, ClCl → O=C(CCl)NCN=C=S + hydrogen chloride, Cl | chlorination of a saturated carbon | -26.4 |
| CC(=O)NCN=C=S + chlorine, ClCl → CC(=O)NC(Cl)N=C=S + hydrogen chloride, Cl | chlorination of a saturated carbon | -28.7 |
| CC(=O)NCN=C=S + methane, C → ethane, CC + O=CNCN=C=S | exchange of groups with methane | 10.3 |
| CC(=O)NCN=C=S + water, O → acetic acid, CC(=O)O + NCN=C=S | hydrolysis of the C(=O)-N bond | 2.0 |
| CC(C)CN=C=S + methane, C → propane, CCC + CCN=C=S | exchange of groups with methane | 5.0 |
| CC(C)CN=C=S + chlorine, ClCl → CC(CCl)CN=C=S + hydrogen chloride, Cl | chlorination of a saturated carbon | -28.5 |
| CC(C)CN=C=S + methane, C → ethane, CC + CCCN=C=S | exchange of groups with methane | 4.6 |
| CC(C)CN=C=S + chlorine, ClCl → CC(C)C(Cl)N=C=S + hydrogen chloride, Cl | chlorination of a saturated carbon | -29.1 |
| CCCN=C=S + chlorine, ClCl → S=C=NCCCCl + hydrogen chloride, Cl | chlorination of a saturated carbon | -28.5 |
| CCCN=C=S + chlorine, ClCl → CCC(Cl)N=C=S + hydrogen chloride, Cl | chlorination of a saturated carbon | -29.1 |
| CCCN=C=S + methane, C → propane, CCC + CN=C=S | exchange of groups with methane | 4.9 |
| CN=C=S + chlorine, ClCl → S=C=NCCl + hydrogen chloride, Cl | chlorination of a saturated carbon | -26.0 |
| COC(=O)CN=C=S + chlorine, ClCl → COC(=O)C(Cl)N=C=S + hydrogen chloride, Cl | chlorination of a saturated carbon | -24.5 |
| COC(=O)CN=C=S + methane, C → CCN=C=S + methyl formate, COC=O | exchange of groups with methane | 5.6 |
| COC(=O)CN=C=S + chlorine, ClCl → O=C(CN=C=S)OCCl + hydrogen chloride, Cl | chlorination of a saturated carbon | -26.6 |
| COC(=O)CN=C=S + water, O → methanol, CO + O=C(O)CN=C=S | hydrolysis of the C(=O)-O bond | 5.4 |
| COCN=C=S + chlorine, ClCl → S=C=NCOCCl + hydrogen chloride, Cl | chlorination of a saturated carbon | -30.9 |
| COCN=C=S + chlorine, ClCl → COC(Cl)N=C=S + hydrogen chloride, Cl | chlorination of a saturated carbon | -30.4 |
| COc1ccc(CN=C=S)cc1 + nitric acid, O[N+](=O)[O-] → COc1ccc(CN=C=S)cc1[N+](=O)[O-] + water, O | nitration of the aromatic ring with nitric acid | -24.0 |
| COc1ccc(CN=C=S)cc1 + methane, C → CN=C=S + COc1ccc(C)cc1 | exchange of groups with methane | 3.8 |
| COc1ccc(CN=C=S)cc1 + chlorine, ClCl → COc1ccc(CN=C=S)c(Cl)c1 + hydrogen chloride, Cl | chlorination of the aromatic ring | -29.5 |
| COc1ccc(CN=C=S)cc1 + chlorine, ClCl → S=C=NCc1ccc(OCCl)cc1 + hydrogen chloride, Cl | chlorination of a saturated carbon | -29.9 |
| CS(=O)(=O)CN=C=S + chlorine, ClCl → CS(=O)(=O)C(Cl)N=C=S + hydrogen chloride, Cl | chlorination of a saturated carbon | -23.5 |
| CS(=O)(=O)CN=C=S + chlorine, ClCl → O=S(=O)(CCl)CN=C=S + hydrogen chloride, Cl | chlorination of a saturated carbon | -22.6 |